## Computed geometry (gas phase, Å, at the energy minimum)

### C#C[C@@H](/C=C\CC)OC=C, C9H12O

22
C9H12O
C -0.8407 -0.0662 -1.1862
O 0.1287 1.9575 -0.5273
H -1.3618 0.4533 -1.9801
H 2.1687 -1.8876 -1.0536
C -0.5061 0.7924 -0.0033
C 1.4971 -2.7282 -0.8856
H -0.4768 -3.1076 -0.1219
H -0.8462 -1.8451 -2.2379
H 1.2839 3.5490 -0.1589
H 0.3807 1.8151 2.2354
C 0.8854 2.5907 1.6825
C -1.7148 1.1381 0.7579
C 0.7948 2.7385 0.3610
H 1.3604 -3.2410 -1.8375
H 1.9781 -3.4201 -0.1960
H 1.4778 3.3044 2.2321
H 0.1960 0.2830 0.6594
C -0.5515 -1.3616 -1.3120
H 0.3110 -1.7369 0.6189
C 0.1580 -2.2441 -0.3327
C -2.7204 1.3917 1.3712
H -3.6022 1.6247 1.9146

Rotational constants (GHz): 1.843, 0.770, 0.650

### C#C[C@@H](/C=C/COC)OC=C, C9H12O2

23
C9H12O2
O 2.3402 -1.6667 2.2290
H 3.4393 -3.0079 1.1997
C 0.9050 2.5157 -1.1571
C -0.8185 0.5343 -0.6733
H -1.1180 -1.1435 0.6868
H 1.7078 -3.4026 1.2915
H 0.2963 -1.9127 2.4331
H -1.5140 1.4510 -3.0299
C -2.4959 1.6829 -2.6501
C -2.8536 1.5309 -1.3756
O -2.1164 1.0303 -0.3492
C 1.0431 -1.1149 2.3410
H -3.2243 2.0847 -3.3356
H 1.5848 3.3086 -1.3493
C 0.6961 -0.2162 1.1941
H 2.2704 -2.1199 0.1995
H -3.8342 1.8089 -1.0182
C 0.1262 1.6232 -0.9394
C -0.4118 -0.3496 0.4707
H -0.9073 -0.0784 -1.5778
H 1.3982 0.5794 0.9718
C 2.4360 -2.5940 1.1697
H 1.0505 -0.5436 3.2687

Rotational constants (GHz): 2.382, 0.463, 0.428